Vibrations, calculated (isolated molecules, harmonic)

CCCNc1cccc(C(=O)O)c1, C10H13NO2:

Vibrational wavenumbers, cm⁻¹: 43, 63, 71, 80, 149, 158, 186, 230, 248, 283, 322, 378, 421, 434, 509, 531, 544, 615, 619, 640, 696, 752, 766, 771, 819, 894, 910, 918, 923, 950, 990, 1011, 1065, 1104, 1113, 1125, 1167, 1180, 1185, 1208, 1273, 1289, 1316, 1331, 1341, 1363, 1389, 1418, 1422, 1475, 1501, 1509, 1510, 1514, 1532, 1548, 1638, 1660, 1794, 2975, 3026, 3040, 3053, 3080, 3115, 3123, 3170, 3196, 3224, 3231, 3595, 3783
Zero-point energy: 571.2 kJ/mol
Entropy at 298.15 K (vibrations below 60 cm^-1 counted as 60): 471.9 J/(mol K)
Rotational constants (GHz): 1.350, 0.396, 0.308

CCCNc1cccc(C2CC2)c1, C12H17N:

Vibrational wavenumbers, cm⁻¹: 29, 54, 57, 109, 160, 161, 205, 227, 265, 291, 344, 364, 429, 463, 485, 518, 560, 620, 636, 706, 726, 770, 786, 796, 830, 857, 862, 874, 876, 918, 930, 959, 979, 1007, 1021, 1051, 1064, 1074, 1098, 1120, 1133, 1141, 1170, 1191, 1196, 1207, 1236, 1273, 1301, 1314, 1340, 1354, 1381, 1394, 1406, 1420, 1457, 1475, 1491, 1501, 1509, 1515, 1516, 1532, 1554, 1638, 1660, 3032, 3039, 3046, 3079, 3091, 3107, 3118, 3144, 3148, 3149, 3167, 3176, 3192, 3209, 3230, 3244, 3609
Zero-point energy: 696.0 kJ/mol
Entropy at 298.15 K (vibrations below 60 cm^-1 counted as 60): 468.9 J/(mol K)
Rotational constants (GHz): 1.805, 0.376, 0.351

CCCNc1cccc(CC)c1, C11H17N:

Vibrational wavenumbers, cm⁻¹: 25, 53, 70, 92, 132, 148, 210, 227, 245, 262, 313, 318, 367, 440, 470, 524, 553, 618, 634, 710, 750, 767, 788, 796, 866, 882, 911, 922, 942, 980, 1005, 1012, 1066, 1078, 1092, 1107, 1120, 1166, 1178, 1184, 1211, 1271, 1274, 1292, 1329, 1333, 1342, 1354, 1368, 1410, 1415, 1421, 1470, 1495, 1501, 1503, 1509, 1511, 1514, 1515, 1532, 1550, 1642, 1657, 2965, 3026, 3035, 3039, 3041, 3049, 3078, 3082, 3113, 3114, 3117, 3122, 3167, 3177, 3185, 3196, 3592
Zero-point energy: 679.1 kJ/mol
Entropy at 298.15 K (vibrations below 60 cm^-1 counted as 60): 471.7 J/(mol K)
Rotational constants (GHz): 1.493, 0.455, 0.362

CCCNc1cccc(CN)c1, C10H16N2:

Vibrational wavenumbers, cm⁻¹: 38, 57, 75, 85, 149, 151, 217, 230, 246, 269, 305, 324, 408, 438, 464, 546, 552, 613, 627, 706, 752, 767, 790, 850, 884, 887, 913, 924, 958, 979, 1011, 1024, 1063, 1069, 1105, 1117, 1166, 1175, 1180, 1183, 1208, 1272, 1282, 1297, 1329, 1338, 1343, 1360, 1414, 1421, 1429, 1470, 1501, 1508, 1509, 1514, 1516, 1533, 1549, 1644, 1652, 1660, 2970, 2996, 3025, 3039, 3050, 3051, 3077, 3113, 3121, 3166, 3178, 3196, 3212, 3502, 3588, 3592
Zero-point energy: 651.5 kJ/mol
Entropy at 298.15 K (vibrations below 60 cm^-1 counted as 60): 469.1 J/(mol K)
Rotational constants (GHz): 1.407, 0.479, 0.367

CCCNc1cccc(Cl)c1, C9H12ClN:

Vibrational wavenumbers, cm⁻¹: 52, 70, 85, 149, 185, 219, 228, 245, 314, 341, 411, 431, 453, 538, 587, 611, 694, 704, 767, 781, 856, 877, 911, 915, 937, 980, 1007, 1065, 1095, 1108, 1127, 1167, 1180, 1183, 1272, 1282, 1308, 1331, 1339, 1354, 1414, 1422, 1455, 1501, 1507, 1509, 1514, 1532, 1542, 1626, 1653, 2973, 3026, 3040, 3050, 3079, 3114, 3124, 3174, 3197, 3223, 3224, 3598
Zero-point energy: 506.4 kJ/mol
Entropy at 298.15 K (vibrations below 60 cm^-1 counted as 60): 439.3 J/(mol K)
Rotational constants (GHz): 1.644, 0.445, 0.353

CCCNc1cccc(NC(C)=O)c1, C11H16N2O:

Vibrational wavenumbers, cm⁻¹: 28, 40, 46, 75, 76, 85, 144, 156, 226, 243, 257, 272, 291, 345, 367, 440, 460, 528, 538, 541, 602, 628, 642, 678, 699, 765, 774, 803, 852, 894, 910, 928, 961, 972, 973, 1007, 1028, 1057, 1069, 1116, 1122, 1167, 1180, 1187, 1223, 1270, 1274, 1282, 1329, 1334, 1350, 1374, 1401, 1412, 1421, 1454, 1478, 1498, 1501, 1509, 1513, 1515, 1532, 1552, 1576, 1646, 1665, 1760, 2968, 3027, 3039, 3046, 3052, 3078, 3112, 3122, 3126, 3169, 3172, 3193, 3217, 3233, 3597, 3638
Zero-point energy: 674.9 kJ/mol
Entropy at 298.15 K (vibrations below 60 cm^-1 counted as 60): 515.1 J/(mol K)
Rotational constants (GHz): 1.394, 0.285, 0.239